Electron affinities of radicals (computed, isolated molecules, 298.15 K, machine-learned potential, ±0.6 kcal/mol)

radical	anion	electron affinity (kcal/mol)
CC(C)(C)C1(CCCc2cnccn2)CCC[N]CC1	CC(C)(C)C1(CCCc2cnccn2)CCC[N-]CC1	20.5
COc1cccc(C(=O)N[CH]C(N)=O)c1	COc1cccc(C(=O)N[CH-]C(N)=O)c1	40.0
COc1cccc(C(=O)[N]CC(N)=O)c1	COc1cccc(C(=O)[N-]CC(N)=O)c1	80.1
COc1cccc(C(=O)NCC([NH])=O)c1	COc1cccc(C(=O)NCC([NH-])=O)c1	81.9